## Heats of reaction, calculated (gas phase, 298.15 K, machine-learned potential, ±0.03 eV)

{"reaction": "CN(C)c1cc(-c2ccccc2)[nH]n1 + O[N+](=O)[O-] -> CN(C)c1cc(-c2ccc([N+](=O)[O-])cc2)[nH]n1 + O", "type": "nitration of the aromatic ring with nitric acid", "reaction_enthalpy_ev": -1.319}
{"reaction": "CN(C)c1cc(-c2ccccc2)[nH]n1 + ClCl -> CN(C)c1n[nH]c(-c2ccccc2)c1Cl + Cl", "type": "chlorination of the aromatic ring", "reaction_enthalpy_ev": -1.098}
{"reaction": "CN(C)c1cc(-c2ccccc2)[nH]n1 + O[N+](=O)[O-] -> CN(C)c1cc(-c2cccc([N+](=O)[O-])c2)[nH]n1 + O", "type": "nitration of the aromatic ring with nitric acid", "reaction_enthalpy_ev": -1.306}
{"reaction": "CN(C)c1cc(-c2ccccc2)[nH]n1 + ClCl -> CN(CCl)c1cc(-c2ccccc2)[nH]n1 + Cl", "type": "chlorination of a saturated carbon", "reaction_enthalpy_ev": -1.460}
{"reaction": "BCOC(C)=O + O -> BCO + CC(=O)O", "type": "hydrolysis of the C(=O)-O bond", "reaction_enthalpy_ev": 0.209}
{"reaction": "BCOC(C)=O + C -> BCOC=O + CC", "type": "exchange of groups with methane", "reaction_enthalpy_ev": 0.425}
{"reaction": "C=CCCOC(=O)OCN + C=CC=C -> NCOC(=O)OCCC1CC=CCC1", "type": "Diels-Alder reaction with 1,3-butadiene", "reaction_enthalpy_ev": -1.718}
{"reaction": "C=CCCOC(=O)OCN + O -> NCOC(=O)OCCCCO", "type": "addition of water to the C=C bond", "reaction_enthalpy_ev": -0.379}
{"reaction": "C=CCCOC(=O)OCN + [H][H] -> CCCCOC(=O)OCN", "type": "hydrogenation of the C=C bond", "reaction_enthalpy_ev": -1.296}
{"reaction": "C=CCCOC(=O)OCN + Cl -> CC(Cl)CCOC(=O)OCN", "type": "addition of hydrogen chloride to the C=C bond", "reaction_enthalpy_ev": -0.801}
{"reaction": "C=CCC#CCS + C=CC=C -> SCC#CCC1CC=CCC1", "type": "Diels-Alder reaction with 1,3-butadiene", "reaction_enthalpy_ev": -1.757}
{"reaction": "C=CCC#CCS + [H][H] -> C=CCC=CCS", "type": "hydrogenation of the C#C bond to C=C", "reaction_enthalpy_ev": -1.775}
{"reaction": "C=CCC#CCS + ClCl -> C=CCC#CC(S)Cl + Cl", "type": "chlorination of a saturated carbon", "reaction_enthalpy_ev": -1.093}
{"reaction": "C=CCC#CCS + O -> CC(O)CC#CCS", "type": "addition of water to the C=C bond", "reaction_enthalpy_ev": -0.621}